**Isomers, calculated (gas phase, 298.15 K)**

C12H22O (±0.2 kcal/mol)

| isomer | enthalpy above the lowest of these (kcal/mol) |
| --- | --- |
| CC(=O)[C@@H]1CCC[C@H](C(C)(C)C)C1 | 0.0 |
| CC(=O)[C@@H]1CCC[C@@H](C(C)(C)C)C1 | 0.3 |

C6H14N2O2 (±0.5 kcal/mol)

| isomer | enthalpy above the lowest of these (kcal/mol) |
| --- | --- |
| N[C@@H]1CNCOC[C@@H](O)C1 | 0.0 |
| CO[C@@H]1CC[C@H](N)[C@H]1NO | 28.9 |

C13H19N7OS (±0.3 kcal/mol)

| isomer | enthalpy above the lowest of these (kcal/mol) |
| --- | --- |
| N#C[C@@H](c1nnsn1)[C@H](CC(=O)N1CCCC1)C1NCCN1 | 0.0 |
| N#C[C@@H](c1nnsn1)[C@@H](CC(=O)N1CCCC1)C1NCCN1 | 0.0 |

C9H12O2S (±0.5 kcal/mol)

| isomer | enthalpy above the lowest of these (kcal/mol) |
| --- | --- |
| COCc1ccc(CC(C)=O)s1 | 30.6 |
| CC(C)c1ccc(CC(=O)O)s1 | 0.0 |

C7H12ClF2NS (±0.2 kcal/mol)

| isomer | enthalpy above the lowest of these (kcal/mol) |
| --- | --- |
| CN[C@@H]1S[C@H](Cl)[C@@H](C(F)F)[C@@H]1C | 0.8 |
| CN[C@@H]1S[C@@H](Cl)[C@@H](C(F)F)[C@@H]1C | 0.7 |
| CN[C@@H]1S[C@H](Cl)[C@@H](C(F)F)[C@H]1C | 1.0 |
| CN[C@@H]1S[C@@H](Cl)[C@H](C(F)F)[C@H]1C | 0.0 |

C13H14FNO (±0.3 kcal/mol)

| isomer | enthalpy above the lowest of these (kcal/mol) |
| --- | --- |
| O=C1N[C@@H](C2CCC2)[C@@H]1c1ccc(F)cc1 | 0.1 |
| O=C1N[C@@H](C2CCC2)[C@H]1c1ccc(F)cc1 | 0.0 |

C9H13NO (±0.2 kcal/mol)

| isomer | enthalpy above the lowest of these (kcal/mol) |
| --- | --- |
| C#C[C@H]1CC[C@@H](C(N)=O)CC1 | 0.7 |
| C#C[C@H]1CC[C@H](C(N)=O)CC1 | 0.0 |

C5H4Cl2N2S (±0.5 kcal/mol)

| isomer | enthalpy above the lowest of these (kcal/mol) |
| --- | --- |
| ClCSc1nnccc1Cl | 33.4 |
| Nc1cc(Cl)c(S)nc1Cl | 0.0 |